Computed enthalpies of isomers of C12H15NO2 (gas phase, 298.15 K, machine-learned potential, ±0.2 kcal/mol):

isomer: enthalpy above the lowest of these (kcal/mol)
CC(=O)NC/C=C\c1cccc(CO)c1: 0.0
CC(=O)NC/C=C/c1cccc(CO)c1: 3.1